Conformers, calculated (gas phase, atoms numbered as in the SMILES, hydrogens last, from a machine-learned potential, ±0.1 kcal/mol)

C=Cc1cccc(S(=O)(=O)NCOC(C)=O)c1

conformer: shape, energy above the lowest (kcal/mol)
- 1: C1-C2-C3-C4 6°; C6-C7-S8-O9 -9°; C7-S8-N11-C12 -72°; S8-N11-C12-O13 70°; N11-C12-O13-C14 64°, 0.00
- 2: C1-C2-C3-C4 -176°; C6-C7-S8-O9 -34°; C7-S8-N11-C12 -147°; S8-N11-C12-O13 -65°; N11-C12-O13-C14 -65°; hydrogen bond N11-H···O16 2.29 Å, 2.93
- 3: C1-C2-C3-C4 2°; C6-C7-S8-O9 13°; C7-S8-N11-C12 -149°; S8-N11-C12-O13 -64°; N11-C12-O13-C14 -65°; hydrogen bond N11-H···O16 2.29 Å, 3.06
- 4: C1-C2-C3-C4 6°; C6-C7-S8-O9 167°; C7-S8-N11-C12 150°; S8-N11-C12-O13 65°; N11-C12-O13-C14 65°; hydrogen bond N11-H···O16 2.28 Å, 3.10
- 5: C1-C2-C3-C4 -172°; C6-C7-S8-O9 155°; C7-S8-N11-C12 105°; S8-N11-C12-O13 80°; N11-C12-O13-C14 68°, 3.19

C=Cc1cccc(S(=O)(=O)NCOC)c1

- 1: C1-C2-C3-C4 177°; C6-C7-S8-O9 -157°; C7-S8-N11-C12 -75°; S8-N11-C12-O13 -123°; N11-C12-O13-C14 70°, 0.00
- 2: C1-C2-C3-C4 -172°; C6-C7-S8-O9 160°; C7-S8-N11-C12 -69°; S8-N11-C12-O13 80°; N11-C12-O13-C14 -175°, 0.05
- 3: C1-C2-C3-C4 -1°; C6-C7-S8-O9 22°; C7-S8-N11-C12 73°; S8-N11-C12-O13 125°; N11-C12-O13-C14 -70°, 0.06
- 4: C1-C2-C3-C4 6°; C6-C7-S8-O9 27°; C7-S8-N11-C12 -70°; S8-N11-C12-O13 80°; N11-C12-O13-C14 -176°, 0.20
- 5: C1-C2-C3-C4 -4°; C6-C7-S8-O9 -165°; C7-S8-N11-C12 89°; S8-N11-C12-O13 -123°; N11-C12-O13-C14 70°, 0.26

C=Cc1cccc(S(=O)(=O)NCS)c1

- 1: C1-C2-C3-C4 -172°; C6-C7-S8-O9 24°; C7-S8-N11-C12 63°; S8-N11-C12-S13 176°; N11-C12-S13-H24 -65°, 0.00
- 2: C1-C2-C3-C4 7°; C6-C7-S8-O9 21°; C7-S8-N11-C12 63°; S8-N11-C12-S13 174°; N11-C12-S13-H24 -64°, 0.06
- 3: C1-C2-C3-C4 7°; C6-C7-S8-O9 28°; C7-S8-N11-C12 -62°; S8-N11-C12-S13 -178°; N11-C12-S13-H24 65°, 0.07
- 4: C1-C2-C3-C4 173°; C6-C7-S8-O9 -143°; C7-S8-N11-C12 -83°; S8-N11-C12-S13 -180°; N11-C12-S13-H24 -63°, 1.00
- 5: C1-C2-C3-C4 3°; C6-C7-S8-O9 -38°; C7-S8-N11-C12 84°; S8-N11-C12-S13 178°; N11-C12-S13-H24 64°, 1.06

C=Cc1cccc(S(=O)(=O)NCSC)c1

- 1: C1-C2-C3-C4 -178°; C6-C7-S8-O9 160°; C7-S8-N11-C12 -64°; S8-N11-C12-S13 -163°; N11-C12-S13-C14 67°, 0.00
- 2: C1-C2-C3-C4 173°; C6-C7-S8-O9 -157°; C7-S8-N11-C12 -64°; S8-N11-C12-S13 -166°; N11-C12-S13-C14 66°, 0.07
- 3: C1-C2-C3-C4 12°; C6-C7-S8-O9 22°; C7-S8-N11-C12 -64°; S8-N11-C12-S13 -160°; N11-C12-S13-C14 66°, 0.14
- 4: C1-C2-C3-C4 1°; C6-C7-S8-O9 -156°; C7-S8-N11-C12 -64°; S8-N11-C12-S13 -164°; N11-C12-S13-C14 67°, 0.15
- 5: C1-C2-C3-C4 171°; C6-C7-S8-O9 -169°; C7-S8-N11-C12 82°; S8-N11-C12-S13 -156°; N11-C12-S13-C14 66°, 0.90

CC(=O)CNS(=O)(=O)c1cccc(C#N)c1

- 1: C1-C2-C4-N5 170°; C2-C4-N5-S6 -97°; C4-N5-S6-O7 175°; N5-S6-C9-C10 86°, 0.00
- 2: C1-C2-C4-N5 171°; C2-C4-N5-S6 -98°; C4-N5-S6-O7 175°; N5-S6-C9-C10 -97°, 0.71
- 3: C1-C2-C4-N5 170°; C2-C4-N5-S6 153°; C4-N5-S6-O7 48°; N5-S6-C9-C10 99°, 1.18
- 4: C1-C2-C4-N5 -176°; C2-C4-N5-S6 -149°; C4-N5-S6-O7 21°; N5-S6-C9-C10 -85°, 1.47

CC(=O)CNS(=O)(=O)c1cccc(C(F)(F)F)c1

- 1: C1-C2-C4-N5 168°; C2-C4-N5-S6 -96°; C4-N5-S6-O7 174°; N5-S6-C9-C10 84°; C12-C13-C14-F15 116°, 0.00
- 2: C1-C2-C4-N5 168°; C2-C4-N5-S6 -97°; C4-N5-S6-O7 174°; N5-S6-C9-C10 85°; C12-C13-C14-F15 20°, 0.02
- 3: C1-C2-C4-N5 -170°; C2-C4-N5-S6 99°; C4-N5-S6-O7 54°; N5-S6-C9-C10 98°; C12-C13-C14-F15 -179°, 0.91
- 4: C1-C2-C4-N5 176°; C2-C4-N5-S6 149°; C4-N5-S6-O7 -156°; N5-S6-C9-C10 84°; C12-C13-C14-F15 -26°, 1.83
- 5: C1-C2-C4-N5 -175°; C2-C4-N5-S6 -149°; C4-N5-S6-O7 154°; N5-S6-C9-C10 107°; C12-C13-C14-F15 157°, 2.06